**Reaction thermochemistry (computed, isolated molecules, 298.15 K, ±0.6 kcal/mol)**

reaction: type; reaction enthalpy (kcal/mol)
CC1CCCC(C#N)N1 + water (O) ⇌ CC1CCCC(C(N)=O)N1: addition of water to the C≡N bond; -19.4
CC1CCCC(C#N)N1 + methane (C) ⇌ hydrogen cyanide (C#N) + CC1CCCC(C)N1: exchange of groups with methane; 7.8
CC(CCC=O)C(=O)O + methylamine (CN) ⇌ CN=CCCC(C)C(=O)O + water (O): imine formation with methylamine; -3.9
CC(CCC=O)C(=O)O + hydrogen peroxide (OO) ⇌ CC(CCC(=O)O)C(=O)O + water (O): oxidation of the C(=O)-H group with hydrogen peroxide; -89.3
CCC(=O)N(C)C + chlorine (ClCl) ⇌ CC(Cl)C(=O)N(C)C + hydrogen chloride (Cl): chlorination of a saturated carbon; -28.4
CCC(=O)N(C)C + water (O) ⇌ propionic acid (CCC(=O)O) + dimethylamine (CNC): hydrolysis of the C(=O)-N bond; 5.2
COC(=O)CC(N)CN + water (O) ⇌ methanol (CO) + NCC(N)CC(=O)O: hydrolysis of the C(=O)-O bond; 3.4
COC(=O)CC(N)CN + chlorine (ClCl) ⇌ COC(=O)C(Cl)C(N)CN + hydrogen chloride (Cl): chlorination of a saturated carbon; -25.6
CCC(=N)C(=O)OC + water (O) ⇌ CCC(=N)C(=O)O + methanol (CO): hydrolysis of the C(=O)-O bond; 3.5
CCC(=N)C(=O)OC + methane (C) ⇌ CCC=N + methyl acetate (COC(C)=O): exchange of groups with methane; 4.8
C=CCC(C)(N)O + hydrogen chloride (Cl) ⇌ CC(Cl)CC(C)(N)O: addition of hydrogen chloride to the C=C bond; -16.6
C=CCC(C)(N)O + water (O) ⇌ CC(N)(O)CCCO: addition of water to the C=C bond; -9.8
CC1CC(CO)C(=O)O1 + methane (C) ⇌ CC1CC(C)C(=O)O1 + methanol (CO): exchange of groups with methane; 7.4
CC1CC(CO)C(=O)O1 ⇌ C=C1CC(C)OC1=O + water (O): loss of water; 10.2
CC(CN)CBr ⇌ C=C(C)CN + hydrogen bromide (Br): loss of hydrogen bromide; 15.9
CC(CN)CBr + methane (C) ⇌ bromoethane (CCBr) + CCCN: exchange of groups with methane; 5.4
Nc1cccnc1S + chlorine (ClCl) ⇌ Nc1cc(Cl)cnc1S + hydrogen chloride (Cl): chlorination of the aromatic ring; -28.4
Nc1cccnc1S + nitric acid (O[N+](=O)[O-]) ⇌ Nc1cc([N+](=O)[O-])cnc1S + water (O): nitration of the aromatic ring with nitric acid; -29.2
N#Cc1cccc(F)c1 + chlorine (ClCl) ⇌ N#Cc1cc(F)ccc1Cl + hydrogen chloride (Cl): chlorination of the aromatic ring; -26.3
N#Cc1cccc(F)c1 + water (O) ⇌ NC(=O)c1cccc(F)c1: addition of water to the C≡N bond; -18.2
CCC=CC1CC1 + chlorine (ClCl) ⇌ CCC=CC1CC1Cl + hydrogen chloride (Cl): chlorination of a saturated carbon; -28.7
CCC=CC1CC1 + hydrogen ([H][H]) ⇌ CCCCC1CC1: hydrogenation of the C=C bond; -28.2
COCC(N)CC#N + chlorine (ClCl) ⇌ N#CCC(N)COCCl + hydrogen chloride (Cl): chlorination of a saturated carbon; -31.9
COCC(N)CC#N + water (O) ⇌ COCC(N)CC(N)=O: addition of water to the C≡N bond; -18.6